Calculated positions (Å), molecules relaxed and distorted. Atoms in the order of the SMILES, hydrogens last

O=C(O)[C@H]1C(=O)N[C@H]1CO

6.88 eV higher:
O1: at (-1.16, 0.96, 1.72)
C2: at (-0.13, 0.39, 1.63)
O3: at (0.00, -0.35, 2.71)
C4: at (0.63, 0.40, 0.54)
C5: at (1.35, -1.11, 0.34)
O6: at (1.69, -1.88, 0.90)
N7: at (0.95, -0.99, -1.04)
C8: at (0.17, 0.31, -1.01)
C9: at (-1.25, 0.51, -1.21)
O10: at (-1.59, 1.68, -0.96)
H11: at (0.73, -1.13, 2.42)
H12: at (1.62, 0.96, 0.71)
H13: at (1.19, -1.63, -1.85)
H14: at (0.88, 1.14, -1.61)
H15: at (-1.49, -0.07, -2.36)
H16: at (-1.62, -0.55, -0.62)
H17: at (-1.68, 1.76, -0.06)

Relaxed:
O1: at (-1.22, 1.10, 1.65)
C2: at (-0.27, 0.35, 1.64)
O3: at (-0.02, -0.48, 2.66)
C4: at (0.75, 0.29, 0.53)
C5: at (1.27, -1.12, 0.23)
O6: at (1.71, -2.00, 0.94)
N7: at (0.98, -1.00, -1.08)
C8: at (0.32, 0.32, -0.97)
C9: at (-1.17, 0.30, -1.26)
O10: at (-1.73, 1.58, -1.08)
H11: at (0.70, -1.09, 2.42)
H12: at (1.55, 0.98, 0.77)
H13: at (1.04, -1.66, -1.84)
H14: at (0.81, 1.10, -1.55)
H15: at (-1.32, 0.03, -2.30)
H16: at (-1.65, -0.46, -0.64)
H17: at (-1.74, 1.73, -0.12)

CC(=O)NC[C@H](F)Cc1ccccc1

0.54 eV higher:
C1: at (-1.73, -2.32, 2.92)
C2: at (-1.00, -1.15, 2.31)
O3: at (0.22, -1.05, 2.36)
N4: at (-1.79, -0.22, 1.71)
C5: at (-1.27, 0.96, 1.06)
C6: at (-1.51, 0.92, -0.44)
F7: at (-2.89, 0.72, -0.62)
C8: at (-0.76, -0.18, -1.17)
C9: at (0.68, 0.20, -1.40)
C10: at (1.03, 0.95, -2.53)
C11: at (2.34, 1.34, -2.75)
C12: at (3.33, 0.99, -1.83)
C13: at (2.99, 0.24, -0.71)
C14: at (1.68, -0.15, -0.49)
H15: at (-2.79, -2.32, 2.70)
H16: at (-1.58, -2.28, 4.00)
H17: at (-1.27, -3.24, 2.56)
H18: at (-2.78, -0.39, 1.65)
H19: at (-1.75, 1.85, 1.48)
H20: at (0.02, 1.02, 1.31)
H21: at (-1.28, 1.89, -0.87)
H22: at (-0.83, -1.11, -0.61)
H23: at (-1.26, -0.33, -2.13)
H24: at (0.26, 1.21, -3.25)
H25: at (2.60, 1.91, -3.63)
H26: at (4.36, 1.29, -2.00)
H27: at (3.76, -0.03, 0.01)
H28: at (1.42, -0.72, 0.39)

Relaxed:
C1: at (-1.73, -2.32, 2.92)
C2: at (-1.00, -1.15, 2.31)
O3: at (0.22, -1.05, 2.36)
N4: at (-1.79, -0.22, 1.71)
C5: at (-1.27, 0.96, 1.06)
C6: at (-1.51, 0.92, -0.44)
F7: at (-2.89, 0.72, -0.62)
C8: at (-0.76, -0.18, -1.17)
C9: at (0.68, 0.20, -1.40)
C10: at (1.03, 0.95, -2.53)
C11: at (2.34, 1.34, -2.75)
C12: at (3.33, 0.99, -1.83)
C13: at (2.99, 0.24, -0.71)
C14: at (1.68, -0.15, -0.49)
H15: at (-2.79, -2.32, 2.70)
H16: at (-1.58, -2.28, 4.00)
H17: at (-1.27, -3.24, 2.56)
H18: at (-2.78, -0.39, 1.65)
H19: at (-1.75, 1.85, 1.48)
H20: at (-0.20, 1.01, 1.27)
H21: at (-1.28, 1.89, -0.87)
H22: at (-0.83, -1.11, -0.61)
H23: at (-1.26, -0.33, -2.13)
H24: at (0.26, 1.21, -3.25)
H25: at (2.60, 1.91, -3.63)
H26: at (4.36, 1.29, -2.00)
H27: at (3.76, -0.03, 0.01)
H28: at (1.42, -0.72, 0.39)